**Tautomeric equilibria, calculated (gas phase, 298.15 K, ±2 kJ/mol)**

| tautomer A | tautomer B | ΔH (A to B) (kJ/mol) | ΔG (A to B) (kJ/mol) |
| --- | --- | --- | --- |
| CS(=O)(=O)C1CCCC(C=O)C1 | CS(=O)(=O)C1CCCC(=CO)C1 | 33.7 | 37.9 |
| CSC1CCCC(C(=O)N=[N+]=[N-])C1 | CSC1CCCC(=C(O)N=[N+]=[N-])C1 | 81.8 | 80.9 |
| CSC1CCCC(C(=O)O)C1 | CSC1CCCC(=C(O)O)C1 | 105.4 | 102.6 |
| CSC1CCCC(C(C)=O)C1 | C=C(O)C1CCCC(SC)C1 | 46.1 | 48.8 |
| CSC1CCCC(C(C)=O)C1 | CSC1CCCC(=C(C)O)C1 | 46.7 | 46.5 |
| CSC1CCCC(C=O)C1 | CSC1CCCC(=CO)C1 | 31.3 | 31.1 |
| CSC1CCCC(OC(C)=O)C1 | C=C(O)OC1CCCC(SC)C1 | 111.0 | 114.1 |
| N#CC1CCCC(C(=O)OO)C1 | N#CC1CCCC(=C(O)OO)C1 | 92.1 | 93.9 |
| N#CC1CCCC(C=O)C1 | N#CC1CCCC(=CO)C1 | 32.7 | 32.7 |
| N#CC1CCCC([N+](=O)[O-])C1 | N#CC1CCCC(=[N+]([O-])O)C1 | 49.8 | 48.2 |
| NC(=O)C1CCCC(Br)C1 | NC(O)=C1CCCC(Br)C1 | 100.3 | 99.2 |
| NC(=O)C1CCCC(Br)C1 | N=C(O)C1CCCC(Br)C1 | 50.0 | 52.5 |
| NC(=O)C1CCCC(C(=O)O)C1 | N=C(O)C1CCCC(=C(O)O)C1 | 148.5 | 153.5 |
| NC(=O)C1CCCC(C(=O)O)C1 | N=C(O)C1CCCC(C(=O)O)C1 | 50.8 | 52.8 |
| NC(=O)C1CCCC(C(=O)O)C1 | NC(O)=C1CCCC(C(=O)O)C1 | 102.9 | 100.9 |
| NC(=O)C1CCCC(C(=O)O)C1 | NC(=O)C1CCCC(=C(O)O)C1 | 98.4 | 101.0 |
| NC(=O)C1CCCC(C(F)(F)F)C1 | N=C(O)C1CCCC(C(F)(F)F)C1 | 48.5 | 51.8 |
| NC(=O)C1CCCC(C(F)(F)F)C1 | NC(O)=C1CCCC(C(F)(F)F)C1 | 99.3 | 100.0 |